**Conformers of COCC(=O)NCO, calculated (gas phase, atoms numbered as in the SMILES, hydrogens last, from a machine-learned potential, ±0.4 kJ/mol)**

conformer: shape | energy above the lowest (kJ/mol)
1: C1-O2-C3-C4 -179°; O2-C3-C4-O5 178°; C3-C4-N6-C7 176°; C4-N6-C7-O8 -65°; N6-C7-O8-H17 67° | 0.00
2: C1-O2-C3-C4 84°; O2-C3-C4-O5 -169°; C3-C4-N6-C7 172°; C4-N6-C7-O8 -63°; N6-C7-O8-H17 68° | 2.44
3: C1-O2-C3-C4 80°; O2-C3-C4-O5 -159°; C3-C4-N6-C7 -176°; C4-N6-C7-O8 64°; N6-C7-O8-H17 -69° | 2.54
4: C1-O2-C3-C4 69°; O2-C3-C4-O5 -116°; C3-C4-N6-C7 -5°; C4-N6-C7-O8 -81°; N6-C7-O8-H17 72°; hydrogen bond O8-H···O2 2.02 Å | 16.88